Reaction enthalpies from bond strengths, calculated (isolated molecules, 298.15 K, bond dissociation enthalpies in kJ/mol, machine-learned potential, ±2 kJ/mol)

c1cc2c(s1)CCCC2 + CCl -> C + Clc1csc2c1CCCC2; broken H-C in c1cc2c(s1)CCCC2 480.8, C-Cl in CCl 349.7; formed H-C in C 438.0, C-Cl in Clc1csc2c1CCCC2 413.6; ΔH 830.5 - 851.6 = -21.1 kJ/mol

c1cc2c(s1)SCC2 + CCl -> C + ClC1Cc2ccsc2S1; broken H-C in c1cc2c(s1)SCC2 379.7, C-Cl in CCl 349.7; formed H-C in C 438.0, C-Cl in ClC1Cc2ccsc2S1 310.7; ΔH 729.4 - 748.7 = -19.3 kJ/mol

c1cc2ccoc2nn1 + ClCl -> Clc1cc2ccoc2nn1 + Cl; broken C-H in c1cc2ccoc2nn1 459.7, Cl-Cl in ClCl 242.0; formed C-Cl in Clc1cc2ccoc2nn1 389.0, H-Cl in Cl 431.1; ΔH 701.7 - 820.1 = -118.4 kJ/mol